Geometry and vibrations, calculated (isolated molecules, Å, at the energy minimum):

COc1cscn1, C4H5NOS

12
COc1cscn1
H -1.626 2.018 -0.697
C 1.688 1.235 -0.040
H 2.755 1.308 0.099
N 1.017 0.126 0.120
H 0.028 -2.262 -0.400
O -1.211 -0.637 -0.022
H -1.552 -2.575 0.368
C -0.306 0.351 -0.123
C -0.692 -1.915 0.338
S 0.759 2.595 -0.488
H -0.209 -1.876 1.312
C -0.650 1.631 -0.468

Harmonic vibrations (cm^-1): 70, 182, 252, 271, 450, 504, 610, 668, 702, 715, 814, 872, 896, 950, 1065, 1185, 1196, 1208, 1286, 1366, 1432, 1486, 1498, 1512, 1584, 3054, 3131, 3169, 3238, 3279
Zero-point energy: 231.1 kJ/mol
Entropy at 298.15 K (vibrations below 60 cm^-1 counted as 60): 339.9 J/(mol K)
Rotational constants (GHz): 6.867, 1.552, 1.276

O=C(Oc1ccccn1)C1CCSCC1, C11H13NO2S

28
O=C(Oc1ccccn1)C1CCSCC1
C -0.723 -0.419 -0.074
O -1.372 0.269 0.660
O -0.153 0.061 -1.222
H -0.839 -2.375 3.517
C -0.917 3.414 -2.395
C -1.054 -2.438 1.372
C 0.015 4.112 -1.636
H -1.709 1.439 -2.805
H 0.115 5.184 -1.716
H 1.563 3.904 -0.157
H -1.568 3.932 -3.084
H -0.920 -2.377 -0.770
H -0.533 -0.832 2.723
H -2.115 -2.184 1.397
H 1.217 -3.256 -0.012
C 1.069 -2.176 -0.015
C -0.436 -1.895 0.084
H 1.448 -1.784 -0.959
N 0.759 2.071 -0.618
C 1.846 -1.565 1.142
H 2.912 -1.758 1.032
S 1.370 -2.290 2.727
C 0.825 3.399 -0.765
C -1.004 2.038 -2.251
H 1.707 -0.482 1.178
C -0.394 -1.908 2.640
H -0.968 -3.525 1.355
C -0.138 1.441 -1.347

Harmonic vibrations (cm^-1): 19, 33, 38, 84, 106, 161, 217, 246, 272, 324, 367, 388, 421, 428, 455, 510, 541, 611, 636, 646, 675, 710, 745, 760, 806, 808, 835, 874, 893, 921, 952, 954, 984, 985, 1011, 1012, 1047, 1058, 1065, 1112, 1116, 1155, 1160, 1174, 1195, 1201, 1260, 1276, 1284, 1307, 1323, 1324, 1340, 1377, 1387, 1404, 1470, 1472, 1478, 1483, 1488, 1505, 1625, 1643, 1814, 3035, 3036, 3046, 3055, 3068, 3093, 3105, 3110, 3124, 3186, 3199, 3217, 3224
Zero-point energy: 595.0 kJ/mol
Entropy at 298.15 K (vibrations below 60 cm^-1 counted as 60): 480.7 J/(mol K)
Rotational constants (GHz): 1.340, 0.287, 0.270

N[C@@]1(F)SCC[C@@H]1C[C@@H]1C[C@H]2OC[C@H]2N1, C10H17FN2OS

32
N[C@@]1(F)SCC[C@@H]1C[C@@H]1C[C@H]2OC[C@H]2N1
S 2.579 -2.215 -2.033
O -1.312 1.845 3.142
C -0.169 2.505 1.455
C 0.088 2.127 2.918
H 0.434 2.943 3.552
H -0.992 -2.911 -1.984
N 2.334 -0.520 0.011
F 1.493 0.174 -2.051
C -0.081 -2.330 -2.132
C -0.854 -0.444 -0.662
H -0.930 0.213 -1.534
N 0.235 1.485 0.498
H -2.342 3.118 1.820
C -2.089 1.120 0.924
H 0.329 -2.132 -0.033
C 1.649 -0.926 -1.155
C 1.115 -3.236 -2.374
C 0.242 -1.480 -0.906
H 1.169 -3.600 -3.397
H 0.212 1.868 -0.441
H 0.714 1.247 3.062
H 1.109 -4.086 -1.694
H -0.230 -1.672 -2.990
C -1.661 2.269 1.805
H 3.310 -0.343 -0.180
H -1.796 -0.996 -0.611
H -2.534 1.509 0.004
H 0.158 3.492 1.145
H 1.894 0.321 0.381
C -0.769 0.406 0.594
H -0.492 -0.224 1.444
H -2.813 0.474 1.419

Harmonic vibrations (cm^-1): 39, 49, 77, 105, 142, 169, 197, 225, 244, 281, 323, 368, 390, 393, 440, 451, 493, 498, 552, 579, 649, 658, 675, 716, 812, 821, 832, 850, 873, 875, 876, 899, 920, 923, 930, 992, 1004, 1018, 1043, 1051, 1062, 1080, 1098, 1123, 1128, 1142, 1169, 1174, 1190, 1208, 1217, 1239, 1269, 1277, 1287, 1294, 1306, 1331, 1337, 1348, 1353, 1366, 1376, 1385, 1404, 1417, 1463, 1470, 1486, 1493, 1504, 1522, 1679, 3023, 3026, 3038, 3044, 3044, 3051, 3066, 3072, 3088, 3099, 3100, 3112, 3129, 3134, 3400, 3500, 3580
Zero-point energy: 718.6 kJ/mol
Entropy at 298.15 K (vibrations below 60 cm^-1 counted as 60): 487.1 J/(mol K)
Rotational constants (GHz): 1.358, 0.284, 0.261

N[C@@]1(F)SCC[C@H]1C[C@@H]1C[C@@H]2OC[C@@H]2N1, C10H17FN2OS

32
N[C@@]1(F)SCC[C@H]1C[C@@H]1C[C@@H]2OC[C@@H]2N1
F -0.587 -0.642 2.296
C -0.148 -1.111 -2.202
C 0.765 -0.235 2.226
H 0.462 -2.000 -2.355
H -1.877 -2.343 -2.804
H -4.047 0.003 -2.880
C -2.429 -0.603 -1.477
H -2.840 1.294 -2.560
H 0.017 1.398 1.120
H 2.814 2.368 3.378
C -3.006 0.220 -2.633
C 2.115 1.611 1.446
N -1.442 0.084 -0.654
C 1.893 2.083 2.877
C -1.614 -1.312 -2.570
H 1.195 2.918 2.913
H -0.258 -1.591 -0.111
N 1.611 -1.366 2.090
C 0.906 0.764 1.079
H 2.231 2.456 0.767
H 1.265 -1.997 1.378
C 1.008 0.144 -0.309
H 3.014 0.995 1.390
H 0.251 -0.301 -2.813
O -2.110 -0.407 -3.581
H -1.750 0.163 0.306
C -0.194 -0.686 -0.734
H -3.142 -1.200 -0.908
H 1.707 -1.863 2.963
H 1.913 -0.466 -0.369
S 1.163 0.665 3.758
H 1.115 0.959 -1.028

Harmonic vibrations (cm^-1): 43, 47, 64, 90, 101, 116, 196, 246, 251, 282, 310, 352, 374, 396, 422, 432, 466, 502, 541, 556, 594, 644, 683, 712, 767, 802, 809, 847, 866, 886, 901, 902, 927, 943, 964, 987, 1011, 1024, 1052, 1061, 1073, 1080, 1084, 1112, 1134, 1155, 1175, 1180, 1193, 1206, 1234, 1245, 1262, 1272, 1286, 1301, 1314, 1314, 1325, 1339, 1355, 1357, 1380, 1393, 1408, 1417, 1462, 1479, 1485, 1490, 1503, 1513, 1652, 2942, 3030, 3044, 3046, 3054, 3061, 3064, 3070, 3078, 3080, 3106, 3113, 3121, 3133, 3513, 3548, 3613
Zero-point energy: 717.5 kJ/mol
Entropy at 298.15 K (vibrations below 60 cm^-1 counted as 60): 497.5 J/(mol K)
Rotational constants (GHz): 1.360, 0.261, 0.256

N[C@@]1(F)SCC[C@H]1C[C@H]1C[C@@H]2OC[C@@H]2N1, C10H17FN2OS

32
N[C@@]1(F)SCC[C@H]1C[C@H]1C[C@@H]2OC[C@@H]2N1
H 0.100 -2.584 -3.678
C -1.591 1.487 1.297
H 1.459 0.797 0.489
H 2.189 -2.563 0.687
C 1.240 -1.603 -0.813
F 2.096 -0.479 -1.000
H -1.052 -1.180 0.748
C 0.833 3.440 1.029
C -1.012 -0.526 -0.127
S 1.790 -2.881 -1.989
C 0.138 -3.096 -2.718
O -0.580 3.719 1.141
N 0.653 0.886 1.095
H -0.062 -0.502 -2.062
H -0.527 1.518 -0.569
H -1.900 0.735 2.026
H -1.150 2.851 2.971
H 1.430 4.217 1.508
H 1.197 -1.313 1.177
H -0.979 -3.147 -0.877
C -0.178 -1.190 -1.219
C -0.786 2.564 1.986
C -0.828 -2.474 -1.722
N 1.323 -2.073 0.515
H -1.796 -2.274 -2.182
H 1.145 3.317 -0.010
C -0.597 0.869 0.314
H -2.033 -0.451 -0.511
H 1.306 2.059 2.724
H -0.039 -4.157 -2.875
H -2.475 1.894 0.808
C 0.687 2.139 1.835

Harmonic vibrations (cm^-1): 44, 60, 93, 104, 140, 156, 190, 230, 250, 292, 332, 371, 392, 393, 425, 469, 488, 515, 544, 552, 630, 660, 685, 715, 799, 833, 841, 850, 867, 880, 890, 908, 925, 934, 950, 993, 1004, 1020, 1035, 1054, 1064, 1080, 1098, 1114, 1118, 1155, 1166, 1182, 1202, 1209, 1231, 1239, 1272, 1287, 1292, 1298, 1310, 1323, 1334, 1345, 1350, 1360, 1371, 1396, 1398, 1418, 1456, 1468, 1480, 1489, 1503, 1520, 1662, 2972, 3025, 3032, 3036, 3045, 3050, 3066, 3076, 3085, 3091, 3102, 3115, 3119, 3131, 3459, 3530, 3602
Zero-point energy: 719.2 kJ/mol
Entropy at 298.15 K (vibrations below 60 cm^-1 counted as 60): 485.9 J/(mol K)
Rotational constants (GHz): 1.356, 0.286, 0.262

COO[C@@H](C)CCO, C5H12O3

20
COO[C@@H](C)CCO
C -0.272 -1.281 0.939
H 0.368 2.812 -2.358
H 2.177 -0.226 1.600
H 0.567 -0.705 -0.954
H -0.865 2.830 -1.072
O 0.854 1.721 -0.763
O 0.155 0.919 0.226
H 0.108 -2.304 0.884
C -0.157 2.209 -1.621
C -1.721 -1.261 0.479
C 2.100 -0.493 0.547
H -2.271 -2.068 0.960
H 2.713 0.190 -0.034
H -1.830 0.660 0.565
H -1.763 -1.433 -0.603
H 2.482 -1.505 0.413
H -0.219 -0.968 1.984
H -0.682 1.391 -2.116
C 0.656 -0.418 0.099
O -2.400 -0.069 0.825

Harmonic vibrations (cm^-1): 19, 63, 82, 166, 212, 226, 247, 305, 314, 394, 450, 483, 506, 547, 804, 849, 896, 920, 975, 998, 1057, 1097, 1123, 1147, 1165, 1182, 1218, 1248, 1266, 1333, 1379, 1389, 1406, 1417, 1450, 1457, 1468, 1480, 1493, 1509, 1518, 1520, 2987, 3017, 3026, 3041, 3047, 3092, 3097, 3104, 3124, 3140, 3146, 3805
Zero-point energy: 457.0 kJ/mol
Entropy at 298.15 K (vibrations below 60 cm^-1 counted as 60): 409.4 J/(mol K)
Rotational constants (GHz): 2.376, 1.571, 1.034